## Conformers of CO[C@@]1(F)CCC[C@@H]2[C@@H](C(=O)[C@@H]3CCCCCN3)CCCC[C@@H]21, computed (gas phase, atoms numbered as in the SMILES, hydrogens last, ±0.4 kJ/mol)

conformer: shape | energy above the lowest (kJ/mol)
1: C1-O2-C3-F4 64°; C8-C9-C10-O11 56°; C9-C10-C12-C13 -59°; O2 on C3 axial; F4 on C3 equatorial; C9 on C8 equatorial; C22 on C23 axial | 0.0
2: C1-O2-C3-F4 -66°; C8-C9-C10-O11 49°; C9-C10-C12-C13 95° | 6.3
3: C1-O2-C3-F4 -64°; C8-C9-C10-O11 46°; C9-C10-C12-C13 -155° | 6.5
4: C1-O2-C3-F4 -65°; C8-C9-C10-O11 46°; C9-C10-C12-C13 113° | 7.1
5: C1-O2-C3-F4 65°; C8-C9-C10-O11 29°; C9-C10-C12-C13 -146° | 7.7